Tautomers (calculated, isolated molecules, 298.15 K, ±0.3 kcal/mol)

| tautomer A | tautomer B | ΔH (A to B) (kcal/mol) | ΔG (A to B) (kcal/mol) |
| --- | --- | --- | --- |
| CS(=O)CC=N | CS(=O)C=CN | -2.7 | -1.9 |
| CS(=O)CC=S | CS(=O)C=CS | -1.2 | -1.3 |
| C=C(O)CC=CSC | CSC=CCC(C)=O | -11.7 | -12.6 |
| CSC=CC=C(C)O | CSC=CCC(C)=O | -6.4 | -6.5 |
| CSCC=N | CSC=CN | -0.6 | -0.5 |
| C[Si](C)(C)CC=N | C[Si](C)(C)C=CN | 0.9 | 1.0 |
| N#CC=CC(=N)O | N#CC=CC(N)=O | -11.0 | -11.8 |
| N#CCC=N | N#CC=CN | -6.4 | -6.5 |
| N#CC=C=[N+]([O-])O | N#CC=C[N+](=O)[O-] | -38.2 | -37.6 |